Electron affinities of radicals, calculated (gas phase, 298.15 K, ±0.6 kcal/mol):

radical: anion | electron affinity (kcal/mol)
C=CC=C([CH]C#N)C(=O)C(C)=O: C=CC=C([CH-]C#N)C(=O)C(C)=O | 55.2
[CH2]C(=O)CC(=CC=C)C(=O)c1ccncc1: C=CC=C(CC([CH2-])=O)C(=O)c1ccncc1 | 55.7
C=CC=C([CH]C(C)=O)C(=O)c1ccncc1: C=CC=C([CH-]C(C)=O)C(=O)c1ccncc1 | 58.6
[CH2]C(=O)C(=O)C(=CC=C)CC#N: C=CC=C(CC#N)C(=O)C([CH2-])=O | 64.2